Electron affinities of radicals, calculated (isolated molecules, 298.15 K, machine-learned potential, ±0.5 kcal/mol):

{"radical": "[CH2]C(=O)C=COc1ccccc1", "anion": "[CH2-]C(=O)C=COc1ccccc1", "electron_affinity_kcal_per_mol": 48.6}
{"radical": "C1=Nc2nccnc2[N]1", "anion": "c1cnc2[n-]cnc2n1", "electron_affinity_kcal_per_mol": 88.5}